# Electron affinities of radicals (calculated, gas phase, 298.15 K, from a machine-learned potential, ±0.5 kcal/mol)

radical: anion; electron affinity (kcal/mol)
COC[N]C(=O)OCCO: COC[N-]C(=O)OCCO; 76.0
COCNC(=O)OCC[O]: COCNC(=O)OCC[O-]; 52.9
[C]#CCNCC1CC1: [C-]#CCNCC1CC1; 70.6
C#CC[N]CC1CC1: C#CC[N-]CC1CC1; 26.8
CC(C)CC(=S)c1ccc([NH])cc1: CC(C)CC(=S)c1ccc([NH-])cc1; 62.2